# Electron affinities of radicals (computed, isolated molecules, 298.15 K, machine-learned potential, ±1.9 kJ/mol)

{"radical": "[NH]C(=O)CC=CCCl", "anion": "[NH-]C(=O)CC=CCCl", "electron_affinity_kj_per_mol": 305.9}